Calculated geometry and vibrations (gas phase, Å, at the energy minimum)

CCO[C@@H]1CC[C@H](C(C)=O)C1, C9H16O2

27
CCO[C@@H]1CC[C@H](C(C)=O)C1 C9H16O2
H -1.6102 -2.5226 -0.4698
H 3.2197 0.2565 0.3535
H 1.6877 0.1992 -2.1920
C -1.3824 -1.8319 0.3507
H -3.3103 -0.8861 0.3642
H -0.7185 -2.3528 1.0470
C 1.3751 1.1979 -0.3043
H -3.1610 -2.2539 1.4753
C 0.4679 -0.9388 -0.8490
C -2.6415 -1.3928 1.0576
H -1.3094 3.3143 0.3437
H 0.3167 -1.7495 -1.5694
C 0.8652 0.3755 -1.4968
C 1.6242 -1.2128 0.1180
C -0.8041 2.6010 -0.2998
H 2.3969 -1.7785 -0.4036
O 0.2754 1.9217 1.6984
H 2.0184 2.0131 -0.6487
H 1.9844 0.3775 1.5990
C 0.2681 1.8910 0.4878
C 2.1509 0.1777 0.5440
H -0.3900 3.1042 -1.1733
H -1.5219 1.8594 -0.6499
O -0.7519 -0.6782 -0.1695
H 0.0429 0.8285 -2.0456
H 1.3044 -1.8134 0.9667
H -2.3963 -0.7063 1.8657

Frequencies (harmonic, cm-1): 22, 53, 57, 74, 145, 183, 185, 257, 274, 300, 353, 395, 437, 468, 510, 574, 707, 747, 772, 778, 823, 876, 905, 925, 949, 956, 980, 1003, 1025, 1049, 1086, 1102, 1133, 1161, 1182, 1191, 1207, 1215, 1248, 1255, 1291, 1308, 1320, 1352, 1354, 1364, 1376, 1390, 1407, 1441, 1476, 1482, 1486, 1493, 1496, 1509, 1512, 1535, 1768, 2989, 3015, 3033, 3034, 3046, 3048, 3058, 3063, 3079, 3112, 3122, 3128, 3129, 3134, 3136, 3160
Zero-point energy: 629.3 kJ/mol
Entropy at 298.15 K (vibrations below 60 cm^-1 counted as 60): 453.8 J/(mol K)
Rotational constants (GHz): 1.335, 0.962, 0.745

CCO[C@@H]1CC[C@@H]([C@@H](C)[C@@H]2CCC[C@H](C(=O)O)C2)SC1, C16H28O3S

48
CCO[C@@H]1CC[C@@H]([C@@H](C)[C@@H]2CCC[C@H](C(=O)O)C2)SC1 C16H28O3S
H 1.6186 -1.3606 -1.6144
H -0.4108 1.7435 0.5023
H 5.0792 -1.2670 0.9285
H 3.3151 0.2474 1.7953
C -0.3335 -1.1117 0.3704
H 1.1617 -0.6991 2.6083
H 4.0782 -2.4853 4.5258
H -1.7948 -2.6888 0.5632
C -0.9349 -0.6020 -0.9561
C -0.8056 1.9155 -0.5026
H 4.0449 -1.7870 -1.2789
C 3.7598 -1.1026 3.3140
H -4.0194 2.8691 -3.9324
C -4.3560 3.4949 -3.1083
H -0.7765 -0.5296 1.1863
H -2.6472 0.6780 1.1366
H 0.6475 0.7345 -1.5606
O -2.7379 2.5115 -1.6941
C 3.2166 -0.8301 1.9382
H -2.5224 2.9358 0.3006
H -0.8676 0.9589 -2.4149
C -4.1202 2.7900 -1.7944
C 3.4746 -1.2468 -0.5224
H -4.6981 1.8615 -1.7551
H -4.0817 1.0103 0.1861
H 1.8789 -2.6846 -0.4913
H 3.9760 -2.6321 1.0485
H 1.3572 0.1977 0.3170
C -0.4360 0.7633 -1.4337
C -3.0038 0.8695 0.1228
C -0.7132 -2.5748 0.5863
H 3.6013 -0.1802 -0.7313
C 4.0292 -1.5571 0.8628
C -2.3085 2.1212 -0.4070
O 4.1967 -0.2759 4.0727
S -2.7598 -0.5881 -0.9126
C 1.9944 -1.6045 -0.6188
C 1.1861 -0.8756 0.4546
H -0.2946 -3.2057 -0.1993
H 1.6477 -2.2897 2.0307
H -0.3564 -2.9470 1.5449
C 1.7381 -1.2192 1.8383
H -4.4330 3.4201 -0.9524
H -0.7162 -1.3380 -1.7346
H -5.4166 3.7035 -3.2413
H -0.3600 2.8392 -0.8729
H -3.8069 4.4337 -3.1404
O 3.7102 -2.4155 3.6359

Frequencies (harmonic, cm-1): 20, 26, 49, 50, 56, 79, 94, 102, 129, 144, 172, 183, 218, 228, 242, 259, 265, 276, 306, 323, 347, 353, 361, 401, 415, 437, 458, 489, 501, 537, 563, 598, 609, 644, 668, 717, 739, 773, 796, 819, 827, 840, 849, 870, 886, 893, 901, 921, 943, 955, 965, 974, 995, 1010, 1041, 1051, 1063, 1074, 1099, 1102, 1109, 1117, 1131, 1144, 1158, 1165, 1171, 1186, 1196, 1201, 1232, 1240, 1254, 1271, 1280, 1294, 1297, 1304, 1310, 1314, 1324, 1336, 1352, 1363, 1364, 1375, 1377, 1378, 1384, 1390, 1395, 1401, 1402, 1407, 1410, 1417, 1439, 1469, 1486, 1490, 1492, 1493, 1496, 1498, 1503, 1509, 1511, 1519, 1529, 1810, 2956, 2982, 3005, 3013, 3020, 3027, 3029, 3030, 3036, 3037, 3039, 3042, 3048, 3049, 3052, 3061, 3075, 3080, 3086, 3089, 3093, 3101, 3109, 3115, 3130, 3132, 3135, 3770
Zero-point energy: 1122.9 kJ/mol
Entropy at 298.15 K (vibrations below 60 cm^-1 counted as 60): 628.7 J/(mol K)
Rotational constants (GHz): 0.679, 0.124, 0.122